**Computed isomers (isolated molecules, 298.15 K)**

C11H13BN4O3S (±0.3 kcal/mol)

isomer: ΔH relative to the lowest isomer listed (kcal/mol)
OB(O)n1nnc2c1[C@H](Nc1ccccc1)SC[C@H]2O: 0.0
OB(O)n1nnc2c1[C@H](Nc1ccccc1)SC[C@@H]2O: 1.2

C9H10N2O2 (±0.2 kcal/mol)

NC/C=C/c1cccc([N+](=O)[O-])c1: 0.0
NC/C=C\c1cccc([N+](=O)[O-])c1: 2.1

C11H23N (±0.2 kcal/mol)

CC(C)(C)[C@@H]1CC[C@@H](CN)CC1: 0.0
CC(C)(C)[C@@H]1CC[C@H](CN)CC1: 1.5

C11H11ClN4OS2 (±0.8 kcal/mol)

C=Cn1cc(Cl)c(N(C)C(=O)CSc2ccsn2)n1: 0.0
Clc1nsc(OC[C@H]2CC[C@H]2/N=C/c2nccs2)n1: 4.4